# Computed conformers of C#C/C(C)=C\CF (isolated molecules, atoms numbered as in the SMILES, hydrogens last, ±0.4 kJ/mol)

conformer: shape; energy above the lowest (kJ/mol)
1: C3-C5-C6-F7 130°; 0.0
2: C3-C5-C6-F7 0°; 14.9